Calculated positions (Å), a relaxed molecule. Atoms in the order of the SMILES, hydrogens last

## C[S@](=O)/C=C\C=N\CCO

C1: at (-2.979, 0.854, 1.470)
S2: at (-1.352, 0.208, 1.071)
O3: at (-0.602, 1.385, 0.555)
C4: at (-1.920, -0.761, -0.324)
C5: at (-1.112, -1.199, -1.294)
C6: at (0.347, -1.033, -1.313)
N7: at (1.002, -1.022, -0.225)
C8: at (2.421, -0.755, -0.305)
C9: at (2.695, 0.602, 0.335)
O10: at (2.055, 1.644, -0.361)
H11: at (-3.372, 1.383, 0.606)
H12: at (-2.842, 1.539, 2.303)
H13: at (-3.630, 0.033, 1.765)
H14: at (-2.983, -0.962, -0.354)
H15: at (-1.560, -1.707, -2.140)
H16: at (0.832, -0.931, -2.288)
H17: at (2.952, -1.526, 0.256)
H18: at (2.778, -0.747, -1.341)
H19: at (3.767, 0.795, 0.300)
H20: at (2.382, 0.574, 1.382)
H21: at (1.122, 1.627, -0.100)